Bond lengths and angles (calculated, gas phase, atoms numbered as in the SMILES, hydrogens last)

CS[C@@]1(C(=O)O[C@@H]2CCNC2)CC[C@@H]2CCNC[C@H]2CC1:

bond	length (Å)
C1-S2	1.802
S2-C3	1.840
C3-C4	1.518
C4=O5	1.210
C4-O6	1.337
O6-C7	1.446
C7-C8	1.523
C8-C9	1.521
C9-N10	1.461
N10-C11	1.469
C3-C12	1.547
C12-C13	1.525
C13-C14	1.550
C14-C15	1.532
C15-C16	1.518
C16-N17	1.456
N17-C18	1.454
C18-C19	1.525
C19-C20	1.528
C20-C21	1.527
C21-C3	1.527
C11-C7	1.538
C19-C14	1.535

angle	value (degrees)
C1-S2-C3	103.6
S2-C3-C4	104.4
S2-C3-C12	103.9
S2-C3-C21	110.3
C4-C3-C12	113.3
C4-C3-C21	110.2
C12-C3-C21	114.2
C3-C4-O5	123.6
C3-C4-O6	112.9
O5-C4-O6	123.4
C4-O6-C7	115.1
O6-C7-C8	106.5
O6-C7-C11	110.3
C8-C7-C11	105.0

CS[C@@]1(C(=O)O[C@H]2CCNC2)CC[C@@H]2CCNC[C@@H]2CC1:

bond	length (Å)
C1-S2	1.803
S2-C3	1.839
C3-C4	1.522
C4=O5	1.209
C4-O6	1.339
O6-C7	1.448
C7-C8	1.521
C8-C9	1.553
C9-N10	1.471
N10-C11	1.460
C3-C12	1.526
C12-C13	1.533
C13-C14	1.533
C14-C15	1.533
C15-C16	1.524
C16-N17	1.460
N17-C18	1.458
C18-C19	1.534
C19-C20	1.534
C20-C21	1.531
C21-C3	1.537
C11-C7	1.526
C19-C14	1.535

angle	value (degrees)
C1-S2-C3	102.4
S2-C3-C4	103.5
S2-C3-C12	111.0
S2-C3-C21	105.3
C4-C3-C12	110.2
C4-C3-C21	111.6
C12-C3-C21	114.7
C3-C4-O5	124.2
C3-C4-O6	112.0
O5-C4-O6	123.6
C4-O6-C7	115.8
O6-C7-C8	106.1
O6-C7-C11	108.6
C8-C7-C11	102.9

CS[C@@]1(C(=O)O[C@H]2CCNC2)CC[C@@H]2CCNC[C@H]2CC1:

bond	length (Å)
C1-S2	1.803
S2-C3	1.839
C3-C4	1.521
C4=O5	1.209
C4-O6	1.339
O6-C7	1.446
C7-C8	1.534
C8-C9	1.547
C9-N10	1.468
N10-C11	1.461
C3-C12	1.532
C12-C13	1.531
C13-C14	1.528
C14-C15	1.527
C15-C16	1.520
C16-N17	1.457
N17-C18	1.457
C18-C19	1.524
C19-C20	1.529
C20-C21	1.529
C21-C3	1.531
C11-C7	1.523
C19-C14	1.531

angle	value (degrees)
C1-S2-C3	103.5
S2-C3-C4	104.7
S2-C3-C12	103.8
S2-C3-C21	112.2
C4-C3-C12	113.1
C4-C3-C21	108.8
C12-C3-C21	113.8
C3-C4-O5	123.2
C3-C4-O6	113.5
O5-C4-O6	123.3
C4-O6-C7	115.5
O6-C7-C8	110.2
O6-C7-C11	105.5
C8-C7-C11	103.8

CSC1(C(=O)O[C@@H]2CN[C@H](C(C)=O)N2)CSCSC1:

bond	length (Å)
C1-S2	1.804
S2-C3	1.838
C3-C4	1.521
C4=O5	1.204
C4-O6	1.339
O6-C7	1.456
C7-C8	1.512
C8-N9	1.475
N9-C10	1.470
C10-C11	1.537
C11-C12	1.502
C11=O13	1.211
C10-N14	1.453
C3-C15	1.528
C15-S16	1.806
S16-C17	1.800
C17-S18	1.799
S18-C19	1.805
C19-C3	1.530
N14-C7	1.426

angle	value (degrees)
C1-S2-C3	103.9
S2-C3-C4	107.0
S2-C3-C15	109.7
S2-C3-C19	103.2
C4-C3-C15	113.6
C4-C3-C19	110.3
C15-C3-C19	112.4
C3-C4-O5	125.0
C3-C4-O6	110.6
O5-C4-O6	124.3
C4-O6-C7	116.4
O6-C7-C8	109.7
O6-C7-N14	108.5
C8-C7-N14	102.9

CS[C@@]1(C(C)(C)C)CC[C@@H](F)[C@@H](C(=O)Nc2cccs2)C1:

bond	length (Å)
C1-S2	1.801
S2-C3	1.856
C3-C4	1.580
C4-C5	1.537
C4-C6	1.532
C4-C7	1.535
C3-C8	1.543
C8-C9	1.534
C9-C10	1.509
C10-F11	1.416
C10-C12	1.518
C12-C13	1.522
C13=O14	1.217
C13-N15	1.365
N15-C16	1.396
C16:C17	1.367
C17:C18	1.426
C18:C19	1.361
C19:S20	1.718
C12-C21	1.536
C21-C3	1.540
S20:C16	1.727

angle	value (degrees)
C1-S2-C3	104.2
S2-C3-C4	104.4
S2-C3-C8	107.6
S2-C3-C21	107.1
C4-C3-C8	113.1
C4-C3-C21	114.3
C8-C3-C21	109.9
C3-C4-C5	111.2
C3-C4-C6	111.3
C3-C4-C7	113.1
C5-C4-C6	107.9
C5-C4-C7	105.5
C6-C4-C7	107.6
C3-C8-C9	116.1